**Computed geometry (gas phase, Å, at the energy minimum)**

CC(C)c1ccc(CN[C@]2(N(C)C)OCCCS2)cc1F, C16H25FN2OS

46
C16H25FN2OS
C 5.32 -0.26 1.06
C 4.15 -1.20 0.79
C 4.59 -2.36 -0.10
C 2.98 -0.43 0.23
C 2.64 -0.40 -1.13
C 1.58 0.36 -1.60
C 0.79 1.11 -0.72
C -0.40 1.88 -1.24
N -1.58 1.08 -1.55
C -2.40 0.67 -0.45
N -2.94 1.83 0.19
C -3.78 1.54 1.34
C -3.64 2.73 -0.71
O -1.74 -0.04 0.58
C -1.27 -1.33 0.20
C -2.38 -2.37 0.28
C -3.74 -1.71 0.07
S -3.67 -0.47 -1.25
C 1.11 1.10 0.63
C 2.18 0.34 1.07
F 2.47 0.34 2.38
H 5.02 0.56 1.72
H 5.67 0.18 0.13
H 6.14 -0.79 1.53
H 3.82 -1.62 1.75
H 3.76 -3.03 -0.33
H 5.01 -2.00 -1.04
H 5.36 -2.93 0.41
H 3.23 -0.98 -1.83
H 1.35 0.37 -2.66
H -0.70 2.63 -0.50
H -0.11 2.41 -2.15
H -1.38 0.30 -2.16
H -4.73 1.07 1.04
H -4.01 2.47 1.85
H -3.26 0.89 2.04
H -3.95 3.61 -0.15
H -4.54 2.26 -1.14
H -2.99 3.04 -1.53
H -0.45 -1.55 0.89
H -0.85 -1.28 -0.80
H -2.38 -2.86 1.26
H -2.21 -3.13 -0.48
H -4.50 -2.43 -0.24
H -4.08 -1.23 0.98
H 0.52 1.64 1.35

Rotational constants (GHz): 0.571, 0.155, 0.146

CC(C)c1ccc(Cl)cc1C=O, C10H11ClO

23
C10H11ClO
C 1.35 1.82 1.17
C 1.26 0.65 0.20
C 2.17 -0.49 0.66
C -0.15 0.14 0.00
C -1.10 0.30 1.01
C -2.40 -0.20 0.89
C -2.77 -0.86 -0.27
Cl -4.38 -1.47 -0.44
C -1.86 -1.02 -1.30
C -0.56 -0.53 -1.17
C 0.31 -0.79 -2.34
O 1.49 -0.56 -2.44
H 1.15 1.51 2.20
H 2.36 2.22 1.16
H 0.66 2.62 0.91
H 1.62 0.99 -0.77
H 1.83 -0.87 1.62
H 3.19 -0.14 0.77
H 2.17 -1.31 -0.06
H -0.84 0.81 1.92
H -3.11 -0.07 1.69
H -2.16 -1.52 -2.21
H -0.24 -1.25 -3.19

Rotational constants (GHz): 1.448, 0.493, 0.391

CC(C)c1ccc(Cl)cc1NC(=O)CN(C)C, C13H19ClN2O

36
C13H19ClN2O
C -0.89 1.00 -1.82
C 0.40 1.53 -1.18
C 0.97 2.66 -2.03
C 0.17 1.91 0.27
C -0.00 3.23 0.65
C -0.24 3.60 1.97
C -0.30 2.60 2.93
Cl -0.59 3.02 4.58
C -0.13 1.26 2.60
C 0.10 0.92 1.27
N 0.26 -0.42 0.89
C 0.33 -1.54 1.66
O 0.26 -1.58 2.87
C 0.55 -2.80 0.84
N 0.08 -2.68 -0.53
C 0.70 -3.66 -1.40
C -1.37 -2.82 -0.58
H -1.63 1.80 -1.86
H -0.70 0.66 -2.84
H -1.32 0.17 -1.26
H 1.15 0.72 -1.20
H 0.24 3.46 -2.17
H 1.86 3.09 -1.57
H 1.23 2.29 -3.02
H 0.06 4.01 -0.09
H -0.38 4.63 2.25
H -0.17 0.50 3.36
H 0.31 -0.64 -0.10
H 0.09 -3.63 1.38
H 1.63 -2.98 0.82
H 1.78 -3.53 -1.40
H 0.34 -3.53 -2.42
H 0.48 -4.70 -1.09
H -1.70 -3.81 -0.25
H -1.84 -2.07 0.07
H -1.72 -2.65 -1.60

Rotational constants (GHz): 0.571, 0.263, 0.193

CC(C)c1ccc(N(C)CNC(=O)Nc2ccccc2)cc1C#N, C19H22N4O

46
C19H22N4O
C -2.35 2.36 -2.34
C -1.02 1.69 -2.64
C -0.22 2.53 -3.64
C -0.20 1.43 -1.40
C -0.32 2.16 -0.22
C 0.44 1.90 0.91
C 1.41 0.88 0.92
N 2.17 0.60 2.04
C 1.84 1.30 3.27
C 2.67 -0.76 2.18
N 1.68 -1.80 2.04
C 0.72 -1.92 3.02
O 0.90 -1.57 4.17
N -0.47 -2.51 2.62
C -0.95 -2.42 1.28
C -1.90 -1.46 0.94
C -2.33 -1.35 -0.38
C -1.80 -2.17 -1.36
C -0.85 -3.13 -1.02
C -0.43 -3.26 0.30
C 1.57 0.15 -0.27
C 0.78 0.42 -1.39
C 0.97 -0.40 -2.55
N 1.11 -1.08 -3.48
H -2.22 3.38 -1.98
H -2.95 2.41 -3.25
H -2.92 1.81 -1.59
H -1.22 0.72 -3.10
H 0.02 3.50 -3.21
H -0.79 2.68 -4.55
H 0.72 2.04 -3.91
H -1.06 2.95 -0.17
H 0.28 2.50 1.79
H 0.81 1.12 3.60
H 1.99 2.37 3.14
H 2.50 0.96 4.06
H 3.44 -0.94 1.43
H 3.12 -0.84 3.16
H 1.34 -1.96 1.10
H -1.17 -2.42 3.34
H -2.28 -0.80 1.70
H -3.07 -0.60 -0.64
H -2.12 -2.07 -2.39
H -0.43 -3.77 -1.79
H 0.28 -4.02 0.58
H 2.31 -0.63 -0.35

Rotational constants (GHz): 0.357, 0.211, 0.172

CC(C)c1ccc(N)cc1[Si](C)(C)C, C12H21NSi

35
C12H21NSi
C -0.68 -2.46 -1.71
C 0.29 -1.33 -1.39
C 1.69 -1.64 -1.93
C 0.33 -1.03 0.10
C 0.72 -2.04 0.98
C 0.79 -1.84 2.35
C 0.45 -0.60 2.88
N 0.56 -0.36 4.26
C 0.06 0.42 2.01
C -0.01 0.23 0.62
Si -0.55 1.70 -0.43
C 0.79 2.20 -1.63
C -0.87 3.16 0.69
C -2.14 1.33 -1.34
H -0.36 -3.39 -1.24
H -0.73 -2.63 -2.79
H -1.68 -2.23 -1.35
H -0.07 -0.44 -1.90
H 2.37 -0.81 -1.73
H 2.10 -2.53 -1.45
H 1.66 -1.81 -3.00
H 0.99 -3.01 0.59
H 1.10 -2.64 3.00
H -0.03 0.39 4.59
H 0.45 -1.18 4.83
H -0.19 1.38 2.44
H 1.00 1.44 -2.38
H 1.72 2.41 -1.10
H 0.50 3.11 -2.16
H -1.17 4.02 0.09
H -1.67 2.96 1.41
H 0.02 3.45 1.26
H -2.93 1.06 -0.63
H -2.47 2.21 -1.89
H -2.05 0.51 -2.05

Rotational constants (GHz): 0.651, 0.545, 0.353

CC(C)c1ccc(/N=C/N2CCCSC2)nc1N(C)C, C15H24N4S

44
C15H24N4S
C -1.12 4.83 -0.86
C -1.76 3.46 -1.06
C -2.28 3.32 -2.49
C -0.81 2.33 -0.73
C 0.35 2.14 -1.48
C 1.18 1.05 -1.27
C 0.81 0.14 -0.28
N 1.63 -0.98 -0.10
C 1.23 -1.87 0.73
N 1.98 -2.96 1.05
C 3.16 -3.27 0.27
C 2.83 -4.17 -0.92
C 2.21 -5.49 -0.48
S 0.66 -5.26 0.42
C 1.33 -4.09 1.65
N -0.27 0.32 0.48
C -1.05 1.38 0.28
N -2.18 1.51 1.12
C -2.56 0.29 1.81
C -2.09 2.62 2.06
H -1.84 5.62 -1.07
H -0.27 4.96 -1.53
H -0.76 4.96 0.16
H -2.62 3.36 -0.40
H -2.76 2.35 -2.64
H -1.47 3.40 -3.21
H -3.00 4.10 -2.71
H 0.59 2.85 -2.27
H 2.07 0.88 -1.85
H 0.29 -1.79 1.27
H 3.60 -2.33 -0.06
H 3.87 -3.78 0.93
H 2.14 -3.64 -1.58
H 3.75 -4.37 -1.48
H 2.91 -6.05 0.15
H 1.97 -6.11 -1.34
H 0.49 -3.76 2.26
H 2.04 -4.62 2.29
H -3.53 0.47 2.28
H -2.66 -0.52 1.10
H -1.84 -0.00 2.58
H -1.36 2.41 2.85
H -1.79 3.53 1.55
H -3.06 2.78 2.52

Rotational constants (GHz): 0.669, 0.133, 0.121